Computed vibrations (isolated molecules, harmonic)

**CS[C@H]1CCC[C@@H](CC(F)(F)F)CCO1, C10H17F3OS**

Harmonic vibrations (cm^-1): 30, 38, 70, 72, 104, 128, 142, 175, 192, 217, 244, 254, 295, 307, 346, 365, 383, 404, 459, 490, 522, 542, 571, 626, 662, 730, 743, 768, 815, 844, 866, 874, 910, 935, 969, 980, 985, 1013, 1019, 1064, 1080, 1101, 1120, 1134, 1147, 1171, 1190, 1199, 1247, 1267, 1284, 1288, 1292, 1311, 1314, 1333, 1353, 1367, 1378, 1390, 1394, 1404, 1407, 1421, 1426, 1474, 1480, 1487, 1489, 1492, 1493, 1500, 1532, 3015, 3019, 3030, 3035, 3047, 3049, 3057, 3063, 3064, 3075, 3078, 3086, 3099, 3106, 3112, 3138, 3153
Zero-point energy: 7.275 eV
Entropy at 298.15 K (vibrations below 60 cm^-1 counted as 60): 526.5 J/(mol K)
Rotational constants (GHz): 1.307, 0.221, 0.210

**C=C[C@H]1CCC=C1Cl, C7H9Cl**

Harmonic vibrations (cm^-1): 73, 91, 188, 232, 280, 338, 397, 461, 536, 632, 686, 810, 822, 873, 927, 939, 944, 988, 1017, 1018, 1073, 1111, 1151, 1206, 1230, 1263, 1296, 1315, 1325, 1330, 1358, 1463, 1489, 1507, 1667, 1694, 3019, 3032, 3055, 3087, 3120, 3139, 3148, 3219, 3238
Zero-point energy: 3.830 eV
Entropy at 298.15 K (vibrations below 60 cm^-1 counted as 60): 371.3 J/(mol K)
Rotational constants (GHz): 1.878, 1.758, 0.953

**CS(=O)(=O)[C@](O)(C(=O)OCC(F)F)n1ncnc1OC(F)(F)F, C8H8F5N3O6S**

Harmonic vibrations (cm^-1): 18, 25, 36, 38, 59, 63, 74, 90, 94, 117, 126, 154, 168, 177, 208, 225, 245, 256, 268, 283, 310, 348, 355, 369, 387, 442, 451, 462, 479, 490, 498, 536, 560, 571, 613, 624, 666, 682, 717, 718, 773, 813, 837, 906, 921, 926, 946, 981, 985, 990, 1011, 1046, 1139, 1143, 1148, 1168, 1180, 1200, 1222, 1226, 1268, 1280, 1288, 1300, 1312, 1327, 1347, 1362, 1390, 1408, 1438, 1445, 1453, 1471, 1473, 1498, 1550, 1606, 1815, 3070, 3088, 3118, 3157, 3177, 3206, 3280, 3668
Zero-point energy: 5.353 eV
Entropy at 298.15 K (vibrations below 60 cm^-1 counted as 60): 654.9 J/(mol K)
Rotational constants (GHz): 0.312, 0.224, 0.162

**CC(=O)N/C(O)=C\C(=O)CCCO, C8H13NO4**

Harmonic vibrations (cm^-1): 21, 23, 46, 94, 98, 119, 154, 171, 189, 230, 276, 309, 341, 401, 443, 473, 490, 535, 582, 599, 676, 700, 705, 795, 838, 858, 886, 908, 919, 944, 966, 1010, 1042, 1044, 1065, 1104, 1127, 1146, 1203, 1244, 1261, 1298, 1318, 1340, 1380, 1393, 1409, 1415, 1452, 1462, 1474, 1482, 1490, 1513, 1530, 1540, 1638, 1716, 1743, 3011, 3033, 3047, 3062, 3062, 3074, 3096, 3143, 3168, 3228, 3294, 3316, 3767
Zero-point energy: 5.822 eV
Entropy at 298.15 K (vibrations below 60 cm^-1 counted as 60): 493.7 J/(mol K)
Rotational constants (GHz): 1.610, 0.364, 0.317

**COC(=O)CS(=O)(=O)C[C@H]1CC[C@@H](CO)C1, C10H18O5S**

Harmonic vibrations (cm^-1): 16, 31, 42, 50, 72, 95, 108, 138, 153, 176, 180, 207, 240, 258, 275, 294, 302, 363, 370, 412, 422, 440, 492, 514, 580, 636, 653, 734, 744, 806, 828, 850, 863, 883, 909, 914, 941, 978, 1003, 1026, 1035, 1046, 1076, 1098, 1107, 1127, 1139, 1160, 1186, 1188, 1189, 1219, 1223, 1246, 1255, 1273, 1276, 1283, 1306, 1327, 1339, 1342, 1349, 1359, 1374, 1382, 1408, 1446, 1455, 1462, 1482, 1489, 1497, 1499, 1506, 1510, 1524, 1786, 2984, 3019, 3022, 3032, 3050, 3056, 3058, 3071, 3076, 3094, 3096, 3113, 3116, 3122, 3156, 3166, 3190, 3860
Zero-point energy: 7.765 eV
Entropy at 298.15 K (vibrations below 60 cm^-1 counted as 60): 566.0 J/(mol K)
Rotational constants (GHz): 1.243, 0.195, 0.181